**Computed electron affinities of radicals (isolated molecules, 298.15 K, ±0.02 eV)**

| radical | anion | electron affinity (eV) |
| --- | --- | --- |
| C[C](CCF)C(=O)O | C[C-](CCF)C(=O)O | 1.650 |
| C[C](CCN(C)C)C(=O)OO | C[C-](CCN(C)C)C(=O)OO | 1.932 |
| CC(CCN(C)C)C(=O)O[O] | CC(CCN(C)C)C(=O)O[O-] | 2.206 |
| CC(CCF)C([O])=O | CC(CCF)C(=O)[O-] | 3.607 |